# Calculated bond dissociation enthalpy by substituent (gas phase, 298.15 K, machine-learned potential, ±2 kJ/mol)

substituent: molecule | product | bond dissociation enthalpy (kJ/mol)
- hydroxymethyl: O=C(OCCO)c1cccc(O)c1 | O=C(OCCO)c1[c]ccc(O)c1 + [H] | 479.3
- vinyl: C=CCOC(=O)c1cccc(O)c1 | C=CCOC(=O)c1[c]ccc(O)c1 + [H] | 479.4
- dimethylamino: CN(C)COC(=O)c1cccc(O)c1 | CN(C)COC(=O)c1[c]ccc(O)c1 + [H] | 479.5
- amino: NCOC(=O)c1cccc(O)c1 | NCOC(=O)c1[c]ccc(O)c1 + [H] | 479.6
- ethyl: CCCOC(=O)c1cccc(O)c1 | CCCOC(=O)c1[c]ccc(O)c1 + [H] | 479.7
- methyl: CCOC(=O)c1cccc(O)c1 | CCOC(=O)c1[c]ccc(O)c1 + [H] | 479.8
- formyl: O=CCOC(=O)c1cccc(O)c1 | O=CCOC(=O)c1[c]ccc(O)c1 + [H] | 480.1
- benzyl: O=C(OCCc1ccccc1)c1cccc(O)c1 | O=C(OCCc1ccccc1)c1[c]ccc(O)c1 + [H] | 480.2
- hydroxy: O=C(OCO)c1cccc(O)c1 | O=C(OCO)c1[c]ccc(O)c1 + [H] | 480.7
- cyano: N#CCOC(=O)c1cccc(O)c1 | N#CCOC(=O)c1[c]ccc(O)c1 + [H] | 481.0
- acetamido: CC(=O)NCOC(=O)c1cccc(O)c1 | CC(=O)NCOC(=O)c1[c]ccc(O)c1 + [H] | 481.3
- bromo: O=C(OCBr)c1cccc(O)c1 | O=C(OCBr)c1[c]ccc(O)c1 + [H] | 481.3